Geometry of O=C(O)/C=C/C(=O)OCc1ccc(Cl)cc1, C11H9ClO4 (computed, gas phase, Å, at the energy minimum):

25
O=C(O)/C=C/C(=O)OCc1ccc(Cl)cc1
C 1.4123 0.7339 4.4612
C 1.0368 -0.5720 0.9014
C -0.5365 -0.7702 -1.7827
Cl -2.9250 2.2066 -4.1788
C -0.6422 1.2546 -3.0999
C -2.6542 -0.0263 -2.6891
H -0.1770 -2.7585 -1.0656
H -0.1632 2.1105 -3.5512
C -2.0085 1.0648 -3.2559
C 0.0890 0.3335 -2.3597
O 2.3013 1.6208 4.9466
O 1.8792 -0.0324 0.2279
H 2.4148 1.0378 2.5113
H 0.0366 -0.8741 2.8535
H -3.7170 -0.1555 -2.8278
H 2.1034 1.7190 5.8866
C 1.6199 0.5054 3.0130
H 1.2919 -1.7718 -1.2638
H 1.1506 0.4768 -2.2172
C -1.9094 -0.9398 -1.9548
O 0.1563 -1.4726 0.4411
H -2.4030 -1.7953 -1.5127
C 0.2444 -1.7617 -0.9736
C 0.8323 -0.3427 2.3516
O 0.5670 0.2092 5.1386

Rotational constants (GHz): 0.956, 0.161, 0.152